# Calculated enthalpies of isomers of C14H24O2 (isolated molecules, 298.15 K, ±0.7 kcal/mol)

isomer: ΔH relative to the lowest isomer listed (kcal/mol)
CC(C)(C)[C@@H]1CC[C@@H](C2CC2)[C@H](C(=O)O)C1: 0.0
OCC[C@@H]1CC[C@@H]2CC[C@H]3CCCO[C@]32C1: 8.0